**Bond dissociation enthalpies, calculated (isolated molecules, 298.15 K, some bonds left out, machine-learned potential, ±0.02 eV)**

**COC(=O)CC=[N+]=[N-]**

{"bond": "C-O", "radicals_formed": "methoxy radical (C[O]) + [N-]=[N+]=CC[C]=O", "bond_dissociation_enthalpy_ev": 4.319}
{"bond": "C-C", "radicals_formed": "CO[C]=O + [CH2]C=[N+]=[N-]", "bond_dissociation_enthalpy_ev": 3.211}
{"bond": "C-C", "radicals_formed": "[CH2]C(=O)OC + [CH]=[N+]=[N-]", "bond_dissociation_enthalpy_ev": 3.513}
{"bond": "C-H", "radicals_formed": "[CH2]OC(=O)CC=[N+]=[N-] + hydrogen atom ([H])", "bond_dissociation_enthalpy_ev": 4.324}
{"bond": "C-H", "radicals_formed": "COC(=O)[CH]C=[N+]=[N-] + hydrogen atom ([H])", "bond_dissociation_enthalpy_ev": 3.289}
{"bond": "C-H", "radicals_formed": "COC(=O)C[C]=[N+]=[N-] + hydrogen atom ([H])", "bond_dissociation_enthalpy_ev": 4.189}

**CCC(Br)c1ccncc1**

{"bond": "C-C", "radicals_formed": "methyl radical ([CH3]) + [CH2]C(Br)c1ccncc1", "bond_dissociation_enthalpy_ev": 3.830}
{"bond": "C-C", "radicals_formed": "ethyl radical ([CH2]C) + Br[CH]c1ccncc1", "bond_dissociation_enthalpy_ev": 3.400}
{"bond": "C-Br", "radicals_formed": "CC[CH]c1ccncc1 + bromine atom ([Br])", "bond_dissociation_enthalpy_ev": 2.566}
{"bond": "C-C", "radicals_formed": "CC[CH]Br + [c]1ccncc1", "bond_dissociation_enthalpy_ev": 4.377}
{"bond": "C-H", "radicals_formed": "[CH2]CC(Br)c1ccncc1 + hydrogen atom ([H])", "bond_dissociation_enthalpy_ev": 4.418}
{"bond": "C-H", "radicals_formed": "C[CH]C(Br)c1ccncc1 + hydrogen atom ([H])", "bond_dissociation_enthalpy_ev": 4.152}
{"bond": "C-H", "radicals_formed": "CC[C](Br)c1ccncc1 + hydrogen atom ([H])", "bond_dissociation_enthalpy_ev": 3.803}
{"bond": "C-H", "radicals_formed": "CCC(Br)c1[c]cncc1 + hydrogen atom ([H])", "bond_dissociation_enthalpy_ev": 4.920}
{"bond": "C-H", "radicals_formed": "CCC(Br)c1c[c]ncc1 + hydrogen atom ([H])", "bond_dissociation_enthalpy_ev": 4.655}

**CC(=O)NC(F)(F)C[Si](C)(C)c1cccc(NO)c1**

{"bond": "C-C", "radicals_formed": "methyl radical ([CH3]) + C[Si](C)(CC(F)(F)N[C]=O)c1cccc(NO)c1", "bond_dissociation_enthalpy_ev": 3.944}
{"bond": "C-N", "radicals_formed": "acetyl radical (C[C]=O) + C[Si](C)(CC([NH])(F)F)c1cccc(NO)c1", "bond_dissociation_enthalpy_ev": 4.315}
{"bond": "C-N", "radicals_formed": "CC([NH])=O + C[Si](C)(C[C](F)F)c1cccc(NO)c1", "bond_dissociation_enthalpy_ev": 4.538}
{"bond": "C-F", "radicals_formed": "CC(=O)N[C](F)C[Si](C)(C)c1cccc(NO)c1 + fluorine atom ([F])", "bond_dissociation_enthalpy_ev": 5.145}
{"bond": "C-C", "radicals_formed": "CC(=O)N[C](F)F + [CH2][Si](C)(C)c1cccc(NO)c1", "bond_dissociation_enthalpy_ev": 4.280}
{"bond": "C-Si", "radicals_formed": "[CH2]C(F)(F)NC(C)=O + C[Si](C)c1cccc(NO)c1", "bond_dissociation_enthalpy_ev": 4.222}
{"bond": "C-Si", "radicals_formed": "CC(=O)NC(F)(F)C[Si](C)c1cccc(NO)c1 + methyl radical ([CH3])", "bond_dissociation_enthalpy_ev": 4.076}
{"bond": "C-Si", "radicals_formed": "CC(=O)NC(F)(F)C[Si](C)C + ONc1c[c]ccc1", "bond_dissociation_enthalpy_ev": 4.646}
{"bond": "C-N", "radicals_formed": "CC(=O)NC(F)(F)C[Si](C)(C)c1c[c]ccc1 + [NH]O", "bond_dissociation_enthalpy_ev": 3.728}
{"bond": "N-O", "radicals_formed": "CC(=O)NC(F)(F)C[Si](C)(C)c1cccc([NH])c1 + hydroxyl radical ([OH])", "bond_dissociation_enthalpy_ev": 2.234}
{"bond": "C-H", "radicals_formed": "[CH2]C(=O)NC(F)(F)C[Si](C)(C)c1cccc(NO)c1 + hydrogen atom ([H])", "bond_dissociation_enthalpy_ev": 4.306}
{"bond": "N-H", "radicals_formed": "CC(=O)[N]C(F)(F)C[Si](C)(C)c1cccc(NO)c1 + hydrogen atom ([H])", "bond_dissociation_enthalpy_ev": 4.891}
{"bond": "C-H", "radicals_formed": "CC(=O)NC(F)(F)[CH][Si](C)(C)c1cccc(NO)c1 + hydrogen atom ([H])", "bond_dissociation_enthalpy_ev": 4.386}
{"bond": "C-H", "radicals_formed": "[CH2][Si](C)(CC(F)(F)NC(C)=O)c1cccc(NO)c1 + hydrogen atom ([H])", "bond_dissociation_enthalpy_ev": 4.414}
{"bond": "C-H", "radicals_formed": "CC(=O)NC(F)(F)C[Si](C)(C)c1[c]ccc(NO)c1 + hydrogen atom ([H])", "bond_dissociation_enthalpy_ev": 4.865}
{"bond": "C-H", "radicals_formed": "CC(=O)NC(F)(F)C[Si](C)(C)c1c[c]cc(NO)c1 + hydrogen atom ([H])", "bond_dissociation_enthalpy_ev": 4.862}
{"bond": "C-H", "radicals_formed": "CC(=O)NC(F)(F)C[Si](C)(C)c1cc[c]c(NO)c1 + hydrogen atom ([H])", "bond_dissociation_enthalpy_ev": 4.904}
{"bond": "N-H", "radicals_formed": "CC(=O)NC(F)(F)C[Si](C)(C)c1cccc([N]O)c1 + hydrogen atom ([H])", "bond_dissociation_enthalpy_ev": 3.375}
{"bond": "O-H", "radicals_formed": "CC(=O)NC(F)(F)C[Si](C)(C)c1cccc(N[O])c1 + hydrogen atom ([H])", "bond_dissociation_enthalpy_ev": 3.168}
{"bond": "C-H", "radicals_formed": "CC(=O)NC(F)(F)C[Si](C)(C)c1[c]c(NO)ccc1 + hydrogen atom ([H])", "bond_dissociation_enthalpy_ev": 4.846}

**O=CC1CC(CO)C(=O)O1**

{"bond": "C-C", "radicals_formed": "formyl radical ([CH]=O) + O=C1O[CH]CC1CO", "bond_dissociation_enthalpy_ev": 3.449}
{"bond": "C-C", "radicals_formed": "O=CC1C[CH]C(=O)O1 + [CH2]O", "bond_dissociation_enthalpy_ev": 3.618}
{"bond": "C-O", "radicals_formed": "[CH2]C1CC(C=O)OC1=O + hydroxyl radical ([OH])", "bond_dissociation_enthalpy_ev": 4.179}
{"bond": "C-H", "radicals_formed": "O=[C]C1CC(CO)C(=O)O1 + hydrogen atom ([H])", "bond_dissociation_enthalpy_ev": 3.919}
{"bond": "C-H", "radicals_formed": "O=C[C]1CC(CO)C(=O)O1 + hydrogen atom ([H])", "bond_dissociation_enthalpy_ev": 3.657}
{"bond": "C-H", "radicals_formed": "O=CC1[CH]C(CO)C(=O)O1 + hydrogen atom ([H])", "bond_dissociation_enthalpy_ev": 4.296}
{"bond": "C-H", "radicals_formed": "O=CC1C[C](CO)C(=O)O1 + hydrogen atom ([H])", "bond_dissociation_enthalpy_ev": 4.051}
{"bond": "C-H", "radicals_formed": "O=CC1CC([CH]O)C(=O)O1 + hydrogen atom ([H])", "bond_dissociation_enthalpy_ev": 4.103}
{"bond": "O-H", "radicals_formed": "[O]CC1CC(C=O)OC1=O + hydrogen atom ([H])", "bond_dissociation_enthalpy_ev": 4.644}